**Computed bonds broken and formed (isolated molecules, 298.15 K, bond dissociation enthalpies in kJ/mol, ±2 kJ/mol)**

C=CC(N)OC=CCF + Cl → C=CC(N)OC=CCCl + F: ΔH -21 kJ/mol
  broken: C-F in C=CC(N)OC=CCF 405, Cl-H in Cl 431
  formed: C-Cl in C=CC(N)OC=CCCl 287, F-H in F 570